**Reaction energies, computed (gas phase, 298.15 K, ±0.8 kcal/mol)**

reaction                                                                                           type                                                 ΔH (kcal/mol)
CSc1cccc(OC(C)=O)n1 + OO (hydrogen peroxide) = CC(=O)Oc1cccc(S(C)=O)n1 + O (water)                 oxidation of the sulfur atom with hydrogen peroxide  -49.0
CSc1cccc(OC(C)=O)n1 + ClCl (chlorine) = CSc1cc(Cl)cc(OC(C)=O)n1 + Cl (hydrogen chloride)           chlorination of the aromatic ring                    -28.7
CSc1cccc(OC(C)=O)n1 + O (water) = CC(=O)O (acetic acid) + CSc1cccc(O)n1                            hydrolysis of the C(=O)-O bond                       -6.6
CSc1cccc(OC(C)=O)n1 + O[N+](=O)[O-] (nitric acid) = CSc1cc([N+](=O)[O-])cc(OC(C)=O)n1 + O (water)  nitration of the aromatic ring with nitric acid      -27.3